Reaction thermochemistry, computed (gas phase, 298.15 K, ±3 kJ/mol):

reaction: reaction enthalpy (kJ/mol); ΔG (kJ/mol)
N#CC1CC(F)OC1=O + chlorine (ClCl) ⇌ N#CC1C(=O)OC(F)C1Cl + hydrogen chloride (Cl): -102.4; -99.5
N#CC1CC(F)OC1=O + water (O) ⇌ NC(=O)C1CC(F)OC1=O: -105.4; -56.7
N#CC1CC(F)OC1=O + methane (C) ⇌ hydrogen cyanide (C#N) + CC1CC(F)OC1=O: 8.6; 7.2
N#CC1CC(F)OC1=O + chlorine (ClCl) ⇌ N#CC1(Cl)CC(F)OC1=O + hydrogen chloride (Cl): -83.8; -81.2
C=Cc1c[nH]c2cc(C(=O)OC)ccc12 + methane (C) ⇌ ethylene (C=C) + COC(=O)c1ccc2c(C)c[nH]c2c1: 29.3; 24.6
C=Cc1c[nH]c2cc(C(=O)OC)ccc12 + hydrogen bromide (Br) ⇌ COC(=O)c1ccc2c(C(C)Br)c[nH]c2c1: -69.2; -22.8
C=Cc1c[nH]c2cc(C(=O)OC)ccc12 + hydrogen chloride (Cl) ⇌ COC(=O)c1ccc2c(CCCl)c[nH]c2c1: -53.9; -9.3
C=Cc1c[nH]c2cc(C(=O)OC)ccc12 + water (O) ⇌ COC(=O)c1ccc2c(CCO)c[nH]c2c1: -32.0; 15.5
C=Cc1c[nH]c2cc(C(=O)OC)ccc12 + 1,3-butadiene (C=CC=C) ⇌ COC(=O)c1ccc2c(C3CC=CCC3)c[nH]c2c1: -155.6; -92.6
C=Cc1c[nH]c2cc(C(=O)OC)ccc12 + chlorine (ClCl) ⇌ C=Cc1c[nH]c2c(Cl)c(C(=O)OC)ccc12 + hydrogen chloride (Cl): -106.1; -103.3
C=Cc1c[nH]c2cc(C(=O)OC)ccc12 + water (O) ⇌ COC(=O)c1ccc2c(C(C)O)c[nH]c2c1: -40.4; 6.8
C=Cc1c[nH]c2cc(C(=O)OC)ccc12 + bromine (BrBr) ⇌ COC(=O)c1ccc2c(C(Br)CBr)c[nH]c2c1: -113.6; -63.7
COP(=O)(O)OCC(F)F + chlorine (ClCl) ⇌ COP(=O)(O)OCC(F)(F)Cl + hydrogen chloride (Cl): -118.1; -114.6
COP(=O)(O)OCC(F)F + methane (C) ⇌ CC(F)F + COP(=O)(O)OC: 7.2; -4.6
COP(=O)(O)OCC(F)F + methane (C) ⇌ CCOP(=O)(O)OC + FCF: 24.5; 14.7
COP(=O)(O)OCC(F)F + water (O) ⇌ methyl phosphate (COP(=O)(O)O) + OCC(F)F: 4.7; -3.3
COP(=O)(O)OCC(F)F + chlorine (ClCl) ⇌ COP(=O)(O)OC(Cl)C(F)F + hydrogen chloride (Cl): -116.2; -113.7
COP(=O)(O)OCC(F)F + water (O) ⇌ methanol (CO) + O=P(O)(O)OCC(F)F: 16.3; 12.3